Distorted molecules: computed positions (Å), relaxed positions (Å), forces (kcal/mol/Å, ±0.2) and work on the way back, half of force times distance (kcal/mol); atoms in the order of the SMILES, hydrogens last

O=C(O)c1cccnc1F

atom	x (Å)	y (Å)	z (Å)	x0 (Å)	y0 (Å)	z0 (Å)	Fx (kcal/mol/Å)	Fy (kcal/mol/Å)	Fz (kcal/mol/Å)	work (kcal/mol)
O1	-1.404	-0.742	-2.249	-1.404	-0.742	-2.249	1.7	-0.9	-0.7	0.0
C2	-0.328	-0.852	-1.717	-0.328	-0.852	-1.717	0.8	3.2	6.0	0.0
O3	0.680	-1.551	-2.254	0.680	-1.551	-2.254	64.9	72.9	170.3	0.0
C4	-0.009	-0.224	-0.407	-0.009	-0.224	-0.407	-1.8	0.0	-0.6	0.0
C5	-1.014	0.526	0.199	-1.014	0.526	0.199	0.8	-0.4	0.1	0.0
C6	-0.780	1.129	1.424	-0.780	1.129	1.424	-0.2	-0.1	-0.4	0.0
C7	0.466	0.958	2.008	0.466	0.958	2.008	0.3	-0.3	-0.3	0.0
N8	1.447	0.244	1.447	1.447	0.244	1.447	-0.1	-0.2	-0.3	0.0
C9	1.200	-0.315	0.288	1.200	-0.315	0.288	0.4	0.2	0.6	0.0
F10	2.206	-1.010	-0.221	2.206	-1.010	-0.221	0.1	0.0	0.1	0.0
H11	0.381	-1.858	-2.989	0.341	-1.900	-3.089	-66.6	-75.0	-175.2	11.7
H12	-1.962	0.614	-0.312	-1.962	0.614	-0.312	-0.1	0.0	0.0	0.0
H13	-1.540	1.716	1.915	-1.540	1.716	1.915	-0.3	0.2	0.3	0.0
H14	0.699	1.405	2.964	0.699	1.405	2.964	0.1	0.2	0.3	0.0

Sum of the work: 11.7 kcal/mol. Energy above the relaxed shape: 10.2 kcal/mol

C#C[C@@H]1CCC=C[C@H]1C(C)C

atom	x (Å)	y (Å)	z (Å)	x0 (Å)	y0 (Å)	z0 (Å)	Fx (kcal/mol/Å)	Fy (kcal/mol/Å)	Fz (kcal/mol/Å)	work (kcal/mol)
C1	-1.017	2.995	1.411	-1.022	3.015	1.416	-20.6	54.9	51.3	0.7
C2	-0.697	2.153	0.633	-0.670	2.179	0.621	15.6	-26.3	-32.0	0.1
C3	-0.266	1.119	-0.312	-0.280	1.157	-0.351	-50.5	12.9	-26.0	1.1
C4	-1.106	1.170	-1.664	-1.128	1.259	-1.623	-46.0	123.5	82.8	7.7
C5	-0.666	0.289	-2.662	-0.590	0.318	-2.691	117.7	-20.8	-46.4	4.8
C6	-0.339	-1.038	-2.112	-0.318	-1.046	-2.129	-8.2	-38.6	19.9	-0.1
C7	-0.330	-1.233	-0.745	-0.254	-1.297	-0.820	32.8	-89.1	-99.8	7.8
C8	-0.425	-0.239	0.273	-0.390	-0.253	0.256	52.6	12.1	30.5	0.6
C9	0.611	-0.510	1.406	0.606	-0.470	1.412	10.3	50.9	12.3	1.0
C10	2.087	-0.541	0.888	2.053	-0.564	0.937	-16.8	-34.8	44.1	1.8
C11	0.195	-1.726	2.207	0.238	-1.699	2.236	45.9	37.9	18.0	1.8
H12	-1.297	3.781	2.142	-1.327	3.754	2.114	8.8	-27.7	-25.8	0.6
H13	0.734	1.263	-0.578	0.763	1.333	-0.630	39.1	9.2	-8.9	1.1
H14	-2.166	0.976	-1.357	-2.157	0.990	-1.375	16.3	-0.4	-6.5	0.1
H15	-1.120	2.314	-1.967	-1.138	2.288	-1.982	1.6	-51.9	6.2	0.6
H16	-1.280	0.232	-3.486	-1.300	0.241	-3.516	-37.2	-3.8	-40.1	1.0
H17	0.367	0.658	-3.136	0.330	0.727	-3.123	-42.7	-9.4	18.5	0.6
H18	-0.176	-1.876	-2.894	-0.180	-1.861	-2.830	-4.1	29.6	41.2	1.5
H19	-0.012	-2.297	-0.515	-0.085	-2.316	-0.494	-15.0	31.1	6.8	0.3
H20	-1.361	-0.278	0.699	-1.394	-0.333	0.691	-53.2	-3.3	28.9	0.9
H21	0.590	0.399	2.123	0.517	0.403	2.062	-6.7	-29.1	-25.1	1.0
H22	2.187	-1.410	0.227	2.195	-1.431	0.288	8.5	5.0	3.3	0.1
H23	2.719	-0.669	1.825	2.723	-0.672	1.790	-10.7	0.6	-30.7	0.5
H24	2.396	0.349	0.387	2.365	0.321	0.384	1.7	13.0	-7.1	-0.2
H25	0.875	-1.859	3.055	0.899	-1.792	3.097	-8.2	4.1	3.3	0.1
H26	-0.802	-1.614	2.508	-0.787	-1.634	2.602	-31.7	0.2	15.9	0.5
H27	0.310	-2.584	1.658	0.331	-2.616	1.653	0.5	-49.9	-34.5	0.9

Sum of the work: 36.9 kcal/mol. Energy above the relaxed shape: 36.5 kcal/mol